**Conformers (calculated, gas phase, atoms numbered as in the SMILES, hydrogens last, machine-learned potential, ±0.1 kcal/mol)**

CC(=O)O[C@H]1CC[C@H]1c1ccc(C(F)(F)F)cc1:

conformer	shape	energy above the lowest (kcal/mol)
1	C1-C2-O4-C5 176°; C2-O4-C5-C6 -178°; C7-C8-C9-C10 -166°; C11-C12-C13-F14 -150°	0.00
2	C1-C2-O4-C5 176°; C2-O4-C5-C6 -178°; C7-C8-C9-C10 18°; C11-C12-C13-F14 55°	0.04
3	C1-C2-O4-C5 177°; C2-O4-C5-C6 175°; C7-C8-C9-C10 34°; C11-C12-C13-F14 154°	1.17
4	C1-C2-O4-C5 -180°; C2-O4-C5-C6 76°; C7-C8-C9-C10 11°; C11-C12-C13-F14 126°	2.18

CC(=O)O[C@H]1CC[C@H]1c1ccc(F)cc1:

conformer	shape	energy above the lowest (kcal/mol)
1	C1-C2-O4-C5 175°; C2-O4-C5-C6 -178°; C7-C8-C9-C10 -164°	0.00
2	C1-C2-O4-C5 174°; C2-O4-C5-C6 162°; C7-C8-C9-C10 169°	1.36
3	C1-C2-O4-C5 -178°; C2-O4-C5-C6 77°; C7-C8-C9-C10 -169°	2.20
4	C1-C2-O4-C5 179°; C2-O4-C5-C6 83°; C7-C8-C9-C10 -141°	2.30
5	C1-C2-O4-C5 -179°; C2-O4-C5-C6 83°; C7-C8-C9-C10 -12°	2.47

CC(=O)O[C@H]1CC[C@@H]1c1ccc(F)cc1:

conformer	shape	energy above the lowest (kcal/mol)
1	C1-C2-O4-C5 179°; C2-O4-C5-C6 78°; C7-C8-C9-C10 -51°	0.00
2	C1-C2-O4-C5 -180°; C2-O4-C5-C6 75°; C7-C8-C9-C10 -148°	0.06
3	C1-C2-O4-C5 -179°; C2-O4-C5-C6 144°; C7-C8-C9-C10 61°	0.16
4	C1-C2-O4-C5 -180°; C2-O4-C5-C6 170°; C7-C8-C9-C10 -51°	0.54

CC(=O)O[C@H]1CC[C@@H]1c1cccs1:

conformer	shape	energy above the lowest (kcal/mol)
1	C1-C2-O4-C5 179°; C2-O4-C5-C6 78°; C7-C8-C9-C10 130°	0.00
2	C1-C2-O4-C5 178°; C2-O4-C5-C6 147°; C7-C8-C9-C10 -115°	0.05
3	C1-C2-O4-C5 -179°; C2-O4-C5-C6 148°; C7-C8-C9-C10 -114°	0.06
4	C1-C2-O4-C5 -178°; C2-O4-C5-C6 168°; C7-C8-C9-C10 132°	0.68
5	C1-C2-O4-C5 -180°; C2-O4-C5-C6 76°; C7-C8-C9-C10 -141°	0.69

CC(C)(C)C1CCC1 (tert-butylcyclobutane):

conformer	shape	energy above the lowest (kcal/mol)
1	C1-C2-C5-C6 66°	0.00
2	C1-C2-C5-C6 51°	0.94

CC(C)(C)[C@H]1CC[C@@H]1C(C)(C)C:

conformer	shape	energy above the lowest (kcal/mol)
1	C1-C2-C5-C6 -172°; C7-C8-C9-C10 -172°	0.00
2	C1-C2-C5-C6 164°; C7-C8-C9-C10 -74°	1.30